Enthalpies of homolysis (calculated, isolated molecules, 298.15 K, ±0.019 eV)

C1CC2NNCC2CN1

| bond | radicals formed | enthalpy of homolysis (eV) |
| --- | --- | --- |
| C-H | [CH]1CC2NNCC2CN1 + [H] | 4.011 |
| C-H | [CH]1CNCC2CNNC12 + [H] | 4.320 |
| C-H | C1C[C]2NNCC2CN1 + [H] | 4.010 |
| N-H | C1CC2[N]NCC2CN1 + [H] | 3.355 |
| N-H | C1CC2N[N]CC2CN1 + [H] | 3.320 |
| C-H | [CH]1NNC2CCNCC12 + [H] | 4.038 |
| C-H | C1CC2NNC[C]2CN1 + [H] | 4.245 |
| C-H | [CH]1NCCC2NNCC12 + [H] | 4.004 |
| N-H | C1CC2NNCC2C[N]1 + [H] | 4.158 |

COCN=CCS

| bond | radicals formed | enthalpy of homolysis (eV) |
| --- | --- | --- |
| C-O | [CH3] + [O]CN=CCS | 3.592 |
| C-O | C[O] + [CH2]N=CCS | 3.302 |
| C-N | [CH2]OC + [N]=CCS | 3.271 |
| C-C | [CH]=NCOC + [CH2]S | 3.688 |
| C-S | [CH2]C=NCOC + [SH] | 2.779 |
| C-H | [CH2]OCN=CCS + [H] | 4.171 |
| C-H | CO[CH]N=CCS + [H] | 3.489 |
| C-H | COCN=[C]CS + [H] | 4.302 |
| C-H | COCN=C[CH]S + [H] | 3.673 |
| S-H | COCN=CC[S] + [H] | 3.797 |

CBN

| bond | radicals formed | enthalpy of homolysis (eV) |
| --- | --- | --- |
| C-B | [CH3] + [BH]N | 4.534 |
| B-N | [BH]C + [NH2] | 6.040 |
| C-H | [CH2]BN + [H] | 4.213 |
| B-H | C[B]N + [H] | 4.580 |
| N-H | CB[NH] + [H] | 4.968 |